## Calculated electron affinities of radicals (isolated molecules, 298.15 K, ±0.5 kcal/mol)

{"radical": "[NH]CC1CCN([N+](=O)[O-])C(=O)C1", "anion": "[NH-]CC1CCN([N+](=O)[O-])C(=O)C1", "electron_affinity_kcal_per_mol": 35.6}
{"radical": "NCC1[CH]C(=O)N([N+](=O)[O-])CC1", "anion": "NCC1[CH-]C(=O)N([N+](=O)[O-])CC1", "electron_affinity_kcal_per_mol": 56.3}